Computed reaction enthalpies from bond strengths (gas phase, 298.15 K, bond dissociation enthalpies in kJ/mol, from a machine-learned potential, ±2 kJ/mol)

Nc1ccc(C(N)(O)CO)cc1 + F -> NC(O)(F)CO + Nc1ccccc1: ΔH 6.2 kJ/mol
  broken: C-C in Nc1ccc(C(N)(O)CO)cc1 422.3, F-H in F 570.3
  formed: C-F in NC(O)(F)CO 510.9, C-H in Nc1ccccc1 475.5

C#CCC(O)(O)Cc1ccc(F)cc1 + CCl -> C + C#CCC(O)(O)C(Cl)c1ccc(F)cc1: ΔH -14.1 kJ/mol
  broken: H-C in C#CCC(O)(O)Cc1ccc(F)cc1 382.3, C-Cl in CCl 349.7
  formed: H-C in C 438.0, C-Cl in C#CCC(O)(O)C(Cl)c1ccc(F)cc1 308.1

C=C(C)C(C)(O)O + C -> CO + C=C(C)C(C)O: ΔH 75.1 kJ/mol
  broken: O-C in C=C(C)C(C)(O)O 360.8, C-H in C 438.0
  formed: O-C in CO 384.1, C-H in C=C(C)C(C)O 339.6

C=C(C)C(O)(O)CBr + O -> OCBr + C=C(C)C(O)O: ΔH 69.3 kJ/mol
  broken: C-C in C=C(C)C(O)(O)CBr 317.2, O-H in O 496.4
  formed: C-O in OCBr 397.4, C-H in C=C(C)C(O)O 346.9

C=C(C)CC(O)(O)C(N)=O + N -> C=C(C)CN + NC(=O)C(O)O: ΔH 65.5 kJ/mol
  broken: C-C in C=C(C)CC(O)(O)C(N)=O 277.0, N-H in N 448.6
  formed: C-N in C=C(C)CN 304.1, C-H in NC(=O)C(O)O 356.0